Computed reaction thermochemistry (gas phase, 298.15 K, machine-learned potential, ±0.03 eV)

reaction: type | ΔH (eV)
- CC(N)OS(C)(=O)=O + chlorine, ClCl ⇌ CC(N)OS(=O)(=O)CCl + hydrogen chloride, Cl: chlorination of a saturated carbon | -0.980
- CC(N)OS(C)(=O)=O + ammonia, N ⇌ CC(N)N + CS(=O)(=O)O: exchange of methylsulfonyloxy for amino | 0.281
- CC(N)OS(C)(=O)=O + chlorine, ClCl ⇌ CC(N)(Cl)OS(C)(=O)=O + hydrogen chloride, Cl: chlorination of a saturated carbon | -1.223
- CC(N)OS(C)(=O)=O + methane, C ⇌ ethane, CC + CS(=O)(=O)OCN: exchange of groups with methane | 0.395
- CCCCOS(C)(=O)=O + chlorine, ClCl ⇌ CC(Cl)CCOS(C)(=O)=O + hydrogen chloride, Cl: chlorination of a saturated carbon | -1.365
- CCCCOS(C)(=O)=O + methane, C ⇌ ethane, CC + CCCOS(C)(=O)=O: exchange of groups with methane | 0.115
- CCCCOS(C)(=O)=O + chlorine, ClCl ⇌ CCCC(Cl)OS(C)(=O)=O + hydrogen chloride, Cl: chlorination of a saturated carbon | -1.376
- CCCCOS(C)(=O)=O + ammonia, N ⇌ CCCCN + CS(=O)(=O)O: exchange of methylsulfonyloxy for amino | 0.110